Bonds broken and formed (calculated, gas phase, 298.15 K, bond dissociation enthalpies in kJ/mol, machine-learned potential, ±2 kJ/mol)

C#Cc1nccc(C=C)n1 + hydrogen chloride, Cl -> C#Cc1ncc(Cl)c(C=C)n1 + hydrogen, [H][H]; broken C-H in C#Cc1nccc(C=C)n1 479.2, Cl-H in hydrogen chloride, Cl 431.1; formed C-Cl in C#Cc1ncc(Cl)c(C=C)n1 404.0, H-H in hydrogen, [H][H] 435.4; ΔH 910.3 - 839.4 = 70.9 kJ/mol